## Enthalpies of isomers of C5H9F2N, computed (gas phase, 298.15 K, ±0.18 kcal/mol)

isomer,ΔH relative to the lowest isomer listed (kcal/mol)
NCC/C=C\C(F)F,1.2
NCC/C=C/C(F)F,0.0